Bond lengths and angles (computed, gas phase, atoms numbered as in the SMILES, hydrogens last)

C=C[C@@H](S/C=C\Br)c1ccco1

bond: length (Å)
C1=C2: 1.332
C2-C3: 1.502
C3-S4: 1.836
S4-C5: 1.741
C5=C6: 1.332
C6-Br7: 1.880
C3-C8: 1.484
C8:C9: 1.357
C9:C10: 1.432
C10:C11: 1.353
C11:O12: 1.362
O12:C8: 1.362

angle: value (degrees)
C1-C2-C3: 125.2
C2-C3-S4: 110.9
C2-C3-C8: 115.6
S4-C3-C8: 112.8
C3-S4-C5: 100.6
S4-C5-C6: 123.9
C5-C6-Br7: 122.3
C3-C8-C9: 132.0
C3-C8-O12: 117.9
C9-C8-O12: 110.1
C8-C9-C10: 106.4
C9-C10-C11: 106.0
C10-C11-O12: 110.6
C11-O12-C8: 106.9

C=C[C@@H](S/C=C/Br)c1cccs1

bond: length (Å)
C1=C2: 1.332
C2-C3: 1.496
C3-S4: 1.840
S4-C5: 1.751
C5=C6: 1.331
C6-Br7: 1.882
C3-C8: 1.496
C8:C9: 1.367
C9:C10: 1.422
C10:C11: 1.365
C11:S12: 1.712
S12:C8: 1.723

angle: value (degrees)
C1-C2-C3: 123.3
C2-C3-S4: 110.5
C2-C3-C8: 113.3
S4-C3-C8: 107.0
C3-S4-C5: 100.1
S4-C5-C6: 120.2
C5-C6-Br7: 121.8
C3-C8-C9: 127.1
C3-C8-S12: 121.9
C9-C8-S12: 111.0
C8-C9-C10: 112.9
C9-C10-C11: 112.3
C10-C11-S12: 111.8
C11-S12-C8: 92.0

C=C[C@@H](S/C=C/Br)c1ccncc1

bond: length (Å)
C1=C2: 1.332
C2-C3: 1.495
C3-S4: 1.839
S4-C5: 1.752
C5=C6: 1.331
C6-Br7: 1.881
C3-C8: 1.506
C8:C9: 1.390
C9:C10: 1.390
C10:N11: 1.334
N11:C12: 1.336
C12:C13: 1.389
C13:C8: 1.393

angle: value (degrees)
C1-C2-C3: 123.1
C2-C3-S4: 110.7
C2-C3-C8: 113.0
S4-C3-C8: 106.5
C3-S4-C5: 99.7
S4-C5-C6: 120.2
C5-C6-Br7: 121.9
C3-C8-C9: 120.7
C3-C8-C13: 121.7
C9-C8-C13: 117.6
C8-C9-C10: 119.1
C9-C10-N11: 123.8
C10-N11-C12: 116.7
N11-C12-C13: 123.9